**Conformers (computed, gas phase, atoms numbered as in the SMILES, hydrogens last, ±0.1 kcal/mol)**

Cc1cnc2cc(/N=N\c3ccccn3)nc(C(=O)O)c2c1:

| conformer | shape | energy above the lowest (kcal/mol) |
| --- | --- | --- |
| 1 | C6-C7-N8-N9 142°; N8-N9-C10-C11 134°; N16-C17-C18-O19 -179°; C17-C18-O20-H32 0°; hydrogen bond O20-H···N16 1.92 Å | 0.00 |
| 2 | C6-C7-N8-N9 144°; N8-N9-C10-C11 -69°; N16-C17-C18-O19 180°; C17-C18-O20-H32 0°; hydrogen bond O20-H···N16 1.94 Å | 1.70 |

Cc1cnc2cnc(CCO)c([N+](=O)[O-])c2c1C(=O)O:

| conformer | shape | energy above the lowest (kcal/mol) |
| --- | --- | --- |
| 1 | N7-C8-C9-C10 -23°; C8-C9-C10-O11 71°; C9-C10-O11-H30 -63°; C8-C12-N13-O14 -122°; C16-C17-C18-O19 55°; hydrogen bond O11-H···N7 2.09 Å | 0.00 |
| 2 | N7-C8-C9-C10 76°; C8-C9-C10-O11 53°; C9-C10-O11-H30 41°; C8-C12-N13-O14 -122°; C16-C17-C18-O19 54°; hydrogen bond O11-H···O15 2.11 Å | 0.37 |
| 3 | N7-C8-C9-C10 30°; C8-C9-C10-O11 -73°; C9-C10-O11-H30 61°; C8-C12-N13-O14 61°; C16-C17-C18-O19 -132°; hydrogen bond O11-H···N7 2.08 Å | 0.68 |
| 4 | N7-C8-C9-C10 83°; C8-C9-C10-O11 64°; C9-C10-O11-H30 -173°; C8-C12-N13-O14 126°; C16-C17-C18-O19 134° | 1.46 |
| 5 | N7-C8-C9-C10 82°; C8-C9-C10-O11 -177°; C9-C10-O11-H30 -73°; C8-C12-N13-O14 -123°; C16-C17-C18-O19 54° | 1.65 |

Cc1cnc2onc(/C=N\O)c2c1:

| conformer | shape | energy above the lowest (kcal/mol) |
| --- | --- | --- |
| 1 | N7-C8-C9-N10 -179°; C9-N10-O11-H19 180° | 0.00 |
| 2 | N7-C8-C9-N10 0°; C9-N10-O11-H19 0°; hydrogen bond O11-H···N7 1.80 Å | 1.70 |
| 3 | N7-C8-C9-N10 1°; C9-N10-O11-H19 -180° | 3.73 |

Cc1cncc([C@@H](O)C[C@@]23CCC[C@@H]2CCCS3)n1:

| conformer | shape | energy above the lowest (kcal/mol) |
| --- | --- | --- |
| 1 | C5-C6-C7-O8 167°; C6-C7-O8-H26 13°; C6-C7-C9-C10 158°; C7-C9-C10-C11 53°; C9 on C10 axial; C11 on C10 equatorial; C13 on C14 axial; hydrogen bond O8-H···N19 2.00 Å | 0.00 |
| 2 | C5-C6-C7-O8 -10°; C6-C7-O8-H26 77°; C6-C7-C9-C10 -56°; C7-C9-C10-C11 71°; C9 on C10 axial; C11 on C10 equatorial; C13 on C14 axial | 0.14 |
| 3 | C5-C6-C7-O8 166°; C6-C7-O8-H26 13°; C6-C7-C9-C10 164°; C7-C9-C10-C11 56°; C9 on C10 axial; C11 on C10 equatorial; C13 on C14 axial; hydrogen bond O8-H···N19 1.99 Å | 0.48 |
| 4 | C5-C6-C7-O8 118°; C6-C7-O8-H26 48°; C6-C7-C9-C10 71°; C7-C9-C10-C11 56°; C9 on C10 axial; C11 on C10 equatorial; C13 on C14 axial | 1.36 |
| 5 | C5-C6-C7-O8 -10°; C6-C7-O8-H26 159°; C6-C7-C9-C10 162°; C7-C9-C10-C11 165°; C9 on C10 axial; C11 on C10 equatorial; C13 on C14 axial | 2.17 |

Cc1cncc([C@@H](O)C[C@@]23CCC[C@H]2CCCS3)n1:

| conformer | shape | energy above the lowest (kcal/mol) |
| --- | --- | --- |
| 1 | C5-C6-C7-O8 167°; C6-C7-O8-H26 12°; C6-C7-C9-C10 149°; C7-C9-C10-C11 54°; C9 on C10 axial; C11 on C10 equatorial; C13 on C14 equatorial; hydrogen bond O8-H···N19 2.00 Å | 0.00 |
| 2 | C5-C6-C7-O8 171°; C6-C7-O8-H26 8°; C6-C7-C9-C10 153°; C7-C9-C10-C11 54°; C9 on C10 axial; C11 on C10 equatorial; C13 on C14 equatorial; hydrogen bond O8-H···N19 1.97 Å | 0.01 |
| 3 | C5-C6-C7-O8 -7°; C6-C7-O8-H26 87°; C6-C7-C9-C10 -63°; C7-C9-C10-C11 70°; C9 on C10 axial; C11 on C10 equatorial; C13 on C14 equatorial | 1.00 |
| 4 | C5-C6-C7-O8 128°; C6-C7-O8-H26 44°; C6-C7-C9-C10 64°; C7-C9-C10-C11 53°; C9 on C10 axial; C11 on C10 equatorial; C13 on C14 equatorial; hydrogen bond O8-H···N19 2.30 Å | 1.45 |

Cc1cncc([C@@H](O)C[C@]23CCC[C@@H]2CCCS3)n1:

| conformer | shape | energy above the lowest (kcal/mol) |
| --- | --- | --- |
| 1 | C5-C6-C7-O8 -5°; C6-C7-O8-H26 -178°; C6-C7-C9-C10 157°; C7-C9-C10-C11 -70°; C9 on C10 axial; C11 on C10 equatorial; C13 on C14 equatorial | 0.00 |
| 2 | C5-C6-C7-O8 -9°; C6-C7-O8-H26 -177°; C6-C7-C9-C10 158°; C7-C9-C10-C11 -71°; C9 on C10 axial; C11 on C10 equatorial; C13 on C14 equatorial | 0.02 |
| 3 | C5-C6-C7-O8 131°; C6-C7-O8-H26 44°; C6-C7-C9-C10 62°; C7-C9-C10-C11 -83°; C9 on C10 axial; C11 on C10 equatorial; C13 on C14 equatorial; hydrogen bond O8-H···N19 2.29 Å | 1.60 |
| 4 | C5-C6-C7-O8 132°; C6-C7-O8-H26 43°; C6-C7-C9-C10 62°; C7-C9-C10-C11 -84°; C9 on C10 axial; C11 on C10 equatorial; C13 on C14 equatorial; hydrogen bond O8-H···N19 2.26 Å | 1.99 |
| 5 | C5-C6-C7-O8 164°; C6-C7-O8-H26 10°; C6-C7-C9-C10 -56°; C7-C9-C10-C11 -56°; C9 on C10 axial; C11 on C10 equatorial; C13 on C14 equatorial; hydrogen bond O8-H···N19 2.00 Å | 2.88 |